## Computed effects of one substituent (isolated molecules, 298.15 K, ±2 kJ/mol)

### Bond dissociation enthalpy

substituent: molecule, product, bond dissociation enthalpy (kJ/mol)
trifluoromethoxy: O=C(O)CNC(=O)NOC(F)(F)F, O=[C]NCC(=O)O + [NH]OC(F)(F)F, 336.2
methyl: CNC(=O)NCC(=O)O, C[NH] + O=[C]NCC(=O)O, 395.8
2-hydroxyethyl: O=C(O)CNC(=O)NCCO, O=[C]NCC(=O)O + [NH]CCO, 396.0
ethyl: CCNC(=O)NCC(=O)O, CC[NH] + O=[C]NCC(=O)O, 396.8
2-oxopropyl: CC(=O)CNC(=O)NCC(=O)O, CC(=O)C[NH] + O=[C]NCC(=O)O, 401.7
methoxymethyl: COCNC(=O)NCC(=O)O, COC[NH] + O=[C]NCC(=O)O, 405.4
H: NC(=O)NCC(=O)O, [NH2] + O=[C]NCC(=O)O, 408.5
difluoromethyl: O=C(O)CNC(=O)NC(F)F, O=[C]NCC(=O)O + [NH]C(F)F, 410.3

fluoro: O=C(CCO)OCF, O=[C]CCO + [O]CF, 399.5
chloro: O=C(CCO)OCCl, O=[C]CCO + [O]CCl, 407.7
acetoxy: CC(=O)OCOC(=O)CCO, CC(=O)OC[O] + O=[C]CCO, 407.9
methylthio: CSCOC(=O)CCO, CSC[O] + O=[C]CCO, 408.8
amino: NCOC(=O)CCO, NC[O] + O=[C]CCO, 420.6
tert-butyl: CC(C)(C)COC(=O)CCO, CC(C)(C)C[O] + O=[C]CCO, 421.8
dimethylamino: CN(C)COC(=O)CCO, CN(C)C[O] + O=[C]CCO, 422.2
cyclopropyl: O=C(CCO)OCC1CC1, O=[C]CCO + [O]CC1CC1, 422.6
aminomethyl: NCCOC(=O)CCO, NCC[O] + O=[C]CCO, 422.8
ethynyl: C#CCOC(=O)CCO, C#CC[O] + O=[C]CCO, 423.0
isopropenyl: C=C(C)COC(=O)CCO, C=C(C)C[O] + O=[C]CCO, 423.1
vinyl: C=CCOC(=O)CCO, C=CC[O] + O=[C]CCO, 423.6
isopropyl: CC(C)COC(=O)CCO, CC(C)C[O] + O=[C]CCO, 423.8
phenyl: O=C(CCO)OCc1ccccc1, O=[C]CCO + [O]Cc1ccccc1, 423.9
formyl: O=CCOC(=O)CCO, [O]CC=O + O=[C]CCO, 424.2
H: COC(=O)CCO, C[O] + O=[C]CCO, 424.6
methyl: CCOC(=O)CCO, CC[O] + O=[C]CCO, 424.7
4-aminophenyl: Nc1ccc(COC(=O)CCO)cc1, Nc1ccc(C[O])cc1 + O=[C]CCO, 426.3
acetamido: CC(=O)NCOC(=O)CCO, CC(=O)NC[O] + O=[C]CCO, 426.6
methylsulfonyl: CS(=O)(=O)COC(=O)CCO, CS(=O)(=O)C[O] + O=[C]CCO, 427.9

### Deprotonation enthalpy

substituent: molecule, product, deprotonation enthalpy (kJ/mol)
carboxy: O=C(O)C(=O)COc1ccccc1, O=C(O)C(=O)[CH-]Oc1ccccc1, 1383.9
trifluoromethyl: O=C(COc1ccccc1)C(F)(F)F, O=C([CH-]Oc1ccccc1)C(F)(F)F, 1412.1
acetyl: CC(=O)C(=O)COc1ccccc1, CC(=O)C(=O)[CH-]Oc1ccccc1, 1438.2
fluoromethyl: O=C(CF)COc1ccccc1, O=C([CH-]Oc1ccccc1)CF, 1462.9
mercapto: O=C(S)COc1ccccc1, O=C(S)[CH-]Oc1ccccc1, 1470.0
phenyl: O=C(COc1ccccc1)c1ccccc1, O=C([CH-]Oc1ccccc1)c1ccccc1, 1473.7
vinyl: C=CC(=O)COc1ccccc1, C=CC(=O)[CH-]Oc1ccccc1, 1473.8
methylthio: CSC(=O)COc1ccccc1, CSC(=O)[CH-]Oc1ccccc1, 1481.5
H: O=CCOc1ccccc1, O=C[CH-]Oc1ccccc1, 1482.4